## Proton affinities of COP(OC)OCOc1ccccc1 (calculated, gas phase, 298.15 K, from a machine-learned potential, ±0.03 eV)

ion formed: atom | proton affinity (eV)
CO[PH+](OC)OCOc1ccccc1: P | 9.715
COP(OCOc1ccccc1)[OH+]C: O | 8.860
COP(OC)OC[OH+]c1ccccc1: O | 8.804
COP(OC)[OH+]COc1ccccc1: O | 8.613